Conformers of CC[C@H](C[Si](C)(C)C)c1nc(C)nnc1NCN(C)C (computed, isolated molecules, atoms numbered as in the SMILES, hydrogens last, machine-learned potential, ±0.1 kcal/mol)

{"conformer": "1", "shape": "C1-C2-C3-C4 -61°; C2-C3-C4-Si5 -71°; C3-C4-Si5-C6 -76°; C2-C3-C9-N10 24°; N14-C15-N16-C17 -5°", "relative_energy_kcal_per_mol": 0.00}
{"conformer": "2", "shape": "C1-C2-C3-C4 -76°; C2-C3-C4-Si5 174°; C3-C4-Si5-C6 -46°; C2-C3-C9-N10 -117°; N14-C15-N16-C17 12°", "relative_energy_kcal_per_mol": 0.38}
{"conformer": "3", "shape": "C1-C2-C3-C4 178°; C2-C3-C4-Si5 176°; C3-C4-Si5-C6 73°; C2-C3-C9-N10 -116°; N14-C15-N16-C17 9°", "relative_energy_kcal_per_mol": 0.89}
{"conformer": "4", "shape": "C1-C2-C3-C4 -173°; C2-C3-C4-Si5 71°; C3-C4-Si5-C6 37°; C2-C3-C9-N10 28°; N14-C15-N16-C17 13°", "relative_energy_kcal_per_mol": 1.47}
{"conformer": "5", "shape": "C1-C2-C3-C4 -59°; C2-C3-C4-Si5 -68°; C3-C4-Si5-C6 -80°; C2-C3-C9-N10 45°; N14-C15-N16-C17 123°", "relative_energy_kcal_per_mol": 1.87}